Computed isomers (gas phase, 298.15 K, from a machine-learned potential, ±0.015 eV)

**C5H4FNO**

isomer: ΔH relative to the lowest isomer listed (eV)
- Oc1cccc(F)n1: 0.000
- Oc1ccc(F)cn1: 0.332
- Oc1ccc(F)nc1: 0.452

**C11H18F3NO3**

- COC(=O)[C@@]1(N(C)C)CCCC[C@@H]1OC(F)(F)F: 0.000
- COC(=O)[C@@]1(N(C)C)CCCC[C@H]1OC(F)(F)F: 0.067

**C16H26N4O3S**

- C=CCN(C/C=N/O)[C@@H](C)[C@@](CO)(c1ccc(N)cc1)[C@H](S)NO: 0.000
- C=CCN(C/C=N/O)[C@@H](C)[C@](CO)(c1ccc(N)cc1)[C@H](S)NO: 0.035
- C=CCN(C/C=N\O)[C@@H](C)[C@@](CO)(c1ccc(N)cc1)[C@@H](S)NO: 0.118
- C=CCN(C/C=N\O)[C@@H](C)[C@@](CO)(c1ccc(N)cc1)[C@H](S)NO: 0.148

**C7H13NO3S**

- CN(C)CC(=O)C(=O)C[S@@](C)=O: 0.000
- C=C[C@@H](CN)O/C=C/S(C)(=O)=O: 0.174